## Enthalpies of homolysis (computed, isolated molecules, 298.15 K, machine-learned potential, ±0.4 kcal/mol)

### NCCOCF

| bond | radicals formed | enthalpy of homolysis (kcal/mol) |
| --- | --- | --- |
| C-C | [CH2]N + [CH2]OCF | 82.4 |
| C-O | [CH2]CN + [O]CF | 85.6 |
| C-N | amino radical ([NH2]) + [CH2]COCF | 87.3 |
| C-H | N[CH]COCF + hydrogen atom ([H]) | 92.1 |
| C-O | NCC[O] + [CH2]F | 94.5 |
| C-H | NC[CH]OCF + hydrogen atom ([H]) | 97.3 |
| C-H | NCCO[CH]F + hydrogen atom ([H]) | 99.3 |
| N-H | [NH]CCOCF + hydrogen atom ([H]) | 101.1 |
| C-F | [CH2]OCCN + fluorine atom ([F]) | 116.2 |

### NCCOCO

| bond | radicals formed | enthalpy of homolysis (kcal/mol) |
| --- | --- | --- |
| C-C | [CH2]N + [CH2]OCO | 82.6 |
| C-O | [CH2]CN + [O]CO | 87.5 |
| C-N | amino radical ([NH2]) + [CH2]COCO | 88.5 |
| C-O | NCC[O] + [CH2]O | 90.9 |
| C-H | N[CH]COCO + hydrogen atom ([H]) | 93.5 |
| C-H | NCCO[CH]O + hydrogen atom ([H]) | 94.8 |
| C-H | NC[CH]OCO + hydrogen atom ([H]) | 96.1 |
| C-O | [CH2]OCCN + hydroxyl radical ([OH]) | 99.2 |
| N-H | [NH]CCOCO + hydrogen atom ([H]) | 100.9 |
| O-H | NCCOC[O] + hydrogen atom ([H]) | 106.4 |

### NCCOC[N+](=O)[O-]

| bond | radicals formed | enthalpy of homolysis (kcal/mol) |
| --- | --- | --- |
| C-N | [CH2]OCCN + O=[N+][O-] | 59.1 |
| C-C | [CH2]N + [CH2]OC[N+](=O)[O-] | 83.4 |
| C-O | NCC[O] + [CH2][N+](=O)[O-] | 87.2 |
| C-N | amino radical ([NH2]) + [CH2]COC[N+](=O)[O-] | 87.4 |
| C-O | [CH2]CN + [O]C[N+](=O)[O-] | 89.2 |
| C-H | N[CH]COC[N+](=O)[O-] + hydrogen atom ([H]) | 91.0 |
| C-H | NCCO[CH][N+](=O)[O-] + hydrogen atom ([H]) | 93.9 |
| C-H | NC[CH]OC[N+](=O)[O-] + hydrogen atom ([H]) | 98.3 |
| N-H | [NH]CCOC[N+](=O)[O-] + hydrogen atom ([H]) | 101.2 |